# Electron affinities of radicals, computed (gas phase, 298.15 K, ±0.5 kcal/mol)

radical	anion	electron affinity (kcal/mol)
C#CC1CCC[N]1	C#CC1CCC[N-]1	23.6
[C]#CC1CCCCCC1	[C-]#CC1CCCCCC1	67.9
[C]#CC1CCCN1	[C-]#CC1CCCN1	69.4
[C]#CC1CCCCS1	[C-]#CC1CCCCS1	72.8
[C]#CC1CCCCCC1C(F)(F)F	[C-]#CC1CCCCCC1C(F)(F)F	75.0
[C]#CC1CCCCN1C=O	[C-]#CC1CCCCN1C=O	78.5
[C]#CC1CCCN1C#N	[C-]#CC1CCCN1C#N	80.2